Heats of reaction (calculated, isolated molecules, 298.15 K, ±0.7 kcal/mol)

| reaction | type | heat of reaction (kcal/mol) | ΔG (kcal/mol) |
| --- | --- | --- | --- |
| CC(C)c1c[nH]c(C(C)(C)C)n1 + O[N+](=O)[O-] (nitric acid) -> CC(C)c1nc(C(C)(C)C)[nH]c1[N+](=O)[O-] + O (water) | nitration of the aromatic ring with nitric acid | -30.9 | -29.2 |
| CC(C)c1c[nH]c(C(C)(C)C)n1 + ClCl (chlorine) -> CC(C)c1nc(C(C)(C)C)[nH]c1Cl + Cl (hydrogen chloride) | chlorination of the aromatic ring | -27.1 | -26.6 |
| CC(C)c1c[nH]c(C(C)(C)C)n1 + ClCl (chlorine) -> CC(C)(C)c1nc(C(C)(C)Cl)c[nH]1 + Cl (hydrogen chloride) | chlorination of a saturated carbon | -33.1 | -31.9 |
| CC(C)c1c[nH]c(C(C)(C)C)n1 + ClCl (chlorine) -> CC(CCl)c1c[nH]c(C(C)(C)C)n1 + Cl (hydrogen chloride) | chlorination of a saturated carbon | -29.3 | -28.6 |
| CC(C)c1c[nH]c(C(C)(C)C)n1 + C (methane) -> CCC (propane) + Cc1c[nH]c(C(C)(C)C)n1 | exchange of groups with methane | 4.6 | 2.5 |
| CC(C)c1c[nH]c(C(N)=O)n1 + ClCl (chlorine) -> CC(C)(Cl)c1c[nH]c(C(N)=O)n1 + Cl (hydrogen chloride) | chlorination of a saturated carbon | -32.4 | -31.4 |
| CC(C)c1c[nH]c(C(N)=O)n1 + O[N+](=O)[O-] (nitric acid) -> CC(C)c1nc(C(N)=O)[nH]c1[N+](=O)[O-] + O (water) | nitration of the aromatic ring with nitric acid | -27.1 | -25.7 |
| CC(C)c1c[nH]c(C(N)=O)n1 + ClCl (chlorine) -> CC(CCl)c1c[nH]c(C(N)=O)n1 + Cl (hydrogen chloride) | chlorination of a saturated carbon | -29.0 | -28.5 |
| CC(C)c1c[nH]c(C(N)=O)n1 + ClCl (chlorine) -> CC(C)c1nc(C(N)=O)[nH]c1Cl + Cl (hydrogen chloride) | chlorination of the aromatic ring | -26.2 | -25.9 |
| CC(C)c1c[nH]c(C(N)=O)n1 + O (water) -> CC(C)c1c[nH]c(C(=O)O)n1 + N (ammonia) | hydrolysis of the C(=O)-N bond | 4.5 | 4.9 |
| CC(C)c1c[nH]c(C(N)=O)n1 + C (methane) -> Cc1nc(C(C)C)c[nH]1 + NC=O (formamide) | exchange of groups with methane | 12.9 | 9.6 |
| CC(C)c1c[nH]c(C(N)=O)n1 + C (methane) -> CC (ethane) + CCc1c[nH]c(C(N)=O)n1 | exchange of groups with methane | 4.3 | 3.0 |
| CC(C)c1c[nH]c(C2CC2)n1 + O[N+](=O)[O-] (nitric acid) -> CC(C)c1nc(C2CC2)[nH]c1[N+](=O)[O-] + O (water) | nitration of the aromatic ring with nitric acid | -30.8 | -29.2 |
| CC(C)c1c[nH]c(C2CC2)n1 + [H][H] (hydrogen) -> CC(C)c1c[nH]c(C(C)C)n1 | opening of the three-membered ring with hydrogen | -36.4 | -28.4 |
| CC(C)c1c[nH]c(C2CC2)n1 + C (methane) -> CCC (propane) + Cc1c[nH]c(C2CC2)n1 | exchange of groups with methane | 4.3 | 2.2 |
| CC(C)c1c[nH]c(C2CC2)n1 + ClCl (chlorine) -> CC(C)c1c[nH]c(C2CC2Cl)n1 + Cl (hydrogen chloride) | chlorination of a saturated carbon | -28.4 | -27.9 |
| CC(C)c1c[nH]c(C2CC2)n1 + [H][H] (hydrogen) -> CCCc1nc(C(C)C)c[nH]1 | opening of the three-membered ring with hydrogen | -35.3 | -27.6 |
| CC(C)c1c[nH]c(C2CC2)n1 + ClCl (chlorine) -> CC(C)(Cl)c1c[nH]c(C2CC2)n1 + Cl (hydrogen chloride) | chlorination of a saturated carbon | -33.1 | -32.1 |
| CC(C)c1c[nH]c(C2CC2)n1 + ClCl (chlorine) -> CC(C)c1nc(C2CC2)[nH]c1Cl + Cl (hydrogen chloride) | chlorination of the aromatic ring | -26.8 | -26.5 |
| CC(C)c1c[nH]c(CN)n1 + C (methane) -> CN (methylamine) + Cc1nc(C(C)C)c[nH]1 | exchange of groups with methane | 5.8 | 3.0 |
| CC(C)c1c[nH]c(CN)n1 + O[N+](=O)[O-] (nitric acid) -> CC(C)c1nc(CN)[nH]c1[N+](=O)[O-] + O (water) | nitration of the aromatic ring with nitric acid | -30.2 | -28.7 |
| CC(C)c1c[nH]c(CN)n1 + ClCl (chlorine) -> CC(C)c1c[nH]c(C(N)Cl)n1 + Cl (hydrogen chloride) | chlorination of a saturated carbon | -32.4 | -31.8 |
| CC(C)c1c[nH]c(CN)n1 + ClCl (chlorine) -> CC(C)c1nc(CN)[nH]c1Cl + Cl (hydrogen chloride) | chlorination of the aromatic ring | -26.9 | -26.6 |
| CC(C)c1c[nH]c(CN)n1 + ClCl (chlorine) -> CC(C)(Cl)c1c[nH]c(CN)n1 + Cl (hydrogen chloride) | chlorination of a saturated carbon | -33.1 | -32.2 |